Computed bond lengths and angles (gas phase, atoms numbered as in the SMILES, hydrogens last):

C=C[C@@H](S/C=C/C(C)C)[N+](=O)[O-]

bond     length (Å)
C1=C2    1.331
C2-C3    1.490
C3-S4    1.805
S4-C5    1.759
C5=C6    1.335
C6-C7    1.501
C7-C8    1.529
C7-C9    1.521
C3-N10   1.517
N10=O11  1.221
N10-O12  1.217

angle        value (degrees)
C1-C2-C3     121.9
C2-C3-S4     110.1
C2-C3-N10    110.1
S4-C3-N10    108.7
C3-S4-C5     99.2
S4-C5-C6     121.1
C5-C6-C7     125.6
C6-C7-C8     109.7
C6-C7-C9     113.7
C8-C7-C9     111.0
C3-N10-O11   116.2
C3-N10-O12   118.0
O11-N10-O12  125.8

C=C[C@@H](S/C=C/C(C)C)c1ccc(Cl)cc1

bond      length (Å)
C1=C2     1.331
C2-C3     1.499
C3-S4     1.834
S4-C5     1.754
C5=C6     1.335
C6-C7     1.499
C7-C8     1.527
C7-C9     1.528
C3-C10    1.508
C10:C11   1.391
C11:C12   1.392
C12:C13   1.386
C13-Cl14  1.731
C13:C15   1.391
C15:C16   1.387
C16:C10   1.396

angle        value (degrees)
C1-C2-C3     123.5
C2-C3-S4     106.5
C2-C3-C10    112.1
S4-C3-C10    112.1
C3-S4-C5     100.7
S4-C5-C6     122.4
C5-C6-C7     124.0
C6-C7-C8     110.4
C6-C7-C9     110.4
C8-C7-C9     110.5
C3-C10-C11   120.0
C3-C10-C16   121.2
C11-C10-C16  118.8
C10-C11-C12  121.1

C=C[C@@H](S/C=C/C(C)C)c1ccc(F)cc1

bond     length (Å)
C1=C2    1.331
C2-C3    1.498
C3-S4    1.841
S4-C5    1.758
C5=C6    1.334
C6-C7    1.497
C7-C8    1.527
C7-C9    1.529
C3-C10   1.506
C10:C11  1.391
C11:C12  1.393
C12:C13  1.380
C13-F14  1.344
C13:C15  1.385
C15:C16  1.387
C16:C10  1.396

angle        value (degrees)
C1-C2-C3     123.5
C2-C3-S4     106.6
C2-C3-C10    112.8
S4-C3-C10    111.3
C3-S4-C5     99.3
S4-C5-C6     122.5
C5-C6-C7     124.4
C6-C7-C8     110.7
C6-C7-C9     109.5
C8-C7-C9     110.7
C3-C10-C11   120.1
C3-C10-C16   121.1
C11-C10-C16  118.8
C10-C11-C12  121.2

C=C[C@@H](S/C=C\C(C)C)c1ccc(OC)cc1

bond     length (Å)
C1=C2    1.333
C2-C3    1.495
C3-S4    1.837
S4-C5    1.753
C5=C6    1.338
C6-C7    1.499
C7-C8    1.525
C7-C9    1.529
C3-C10   1.507
C10:C11  1.400
C11:C12  1.382
C12:C13  1.397
C13-O14  1.359
O14-C15  1.414
C13:C16  1.390
C16:C17  1.395
C17:C10  1.387

angle        value (degrees)
C1-C2-C3     123.6
C2-C3-S4     110.9
C2-C3-C10    112.7
S4-C3-C10    106.9
C3-S4-C5     100.3
S4-C5-C6     123.7
C5-C6-C7     126.1
C6-C7-C8     110.4
C6-C7-C9     110.5
C8-C7-C9     110.7
C3-C10-C11   121.1
C3-C10-C17   120.5
C11-C10-C17  118.3
C10-C11-C12  120.9

C=C[C@@H](S/C=C\C(C)C)c1cccs1

bond     length (Å)
C1=C2    1.332
C2-C3    1.496
C3-S4    1.837
S4-C5    1.753
C5=C6    1.338
C6-C7    1.498
C7-C8    1.526
C7-C9    1.529
C3-C10   1.496
C10:C11  1.367
C11:C12  1.421
C12:C13  1.365
C13:S14  1.712
S14:C10  1.722

angle        value (degrees)
C1-C2-C3     123.4
C2-C3-S4     110.9
C2-C3-C10    113.0
S4-C3-C10    107.3
C3-S4-C5     100.1
S4-C5-C6     123.6
C5-C6-C7     126.3
C6-C7-C8     110.3
C6-C7-C9     110.5
C8-C7-C9     110.7
C3-C10-C11   127.0
C3-C10-S14   122.0
C11-C10-S14  110.9
C10-C11-C12  112.9

C=C[C@@H](S/C=C/C(F)(F)F)B(O)O

bond     length (Å)
C1=C2    1.331
C2-C3    1.503
C3-S4    1.808
S4-C5    1.742
C5=C6    1.333
C6-C7    1.488
C7-F8    1.336
C7-F9    1.341
C7-F10   1.341
C3-B11   1.596
B11-O12  1.356
B11-O13  1.359

angle       value (degrees)
C1-C2-C3    126.6
C2-C3-S4    115.2
C2-C3-B11   113.4
S4-C3-B11   109.1
C3-S4-C5    100.8
S4-C5-C6    123.2
C5-C6-C7    121.9
C6-C7-F8    112.9
C6-C7-F9    111.3
C6-C7-F10   111.3
F8-C7-F9    107.3
F8-C7-F10   107.3
F9-C7-F10   106.5
C3-B11-O12  117.5